Bond strengths, computed (isolated molecules, 298.15 K, from a machine-learned potential, ±0.02 eV)

CC(=O)CC=CCl

bond: radicals formed; bond dissociation enthalpy (eV)
C-C: methyl radical, [CH3] + O=[C]CC=CCl; 3.701
C-C: acetyl radical, C[C]=O + [CH2]C=CCl; 2.943
C-C: [CH2]C(C)=O + [CH]=CCl; 4.200
C-Cl: [CH]=CCC(C)=O + chlorine atom, [Cl]; 4.164
C-H: [CH2]C(=O)CC=CCl + hydrogen atom, [H]; 4.179
C-H: CC(=O)[CH]C=CCl + hydrogen atom, [H]; 3.479
C-H: CC(=O)C[C]=CCl + hydrogen atom, [H]; 4.765
C-H: CC(=O)CC=[C]Cl + hydrogen atom, [H]; 4.769

CC(=O)NC=CCCO

C-C: methyl radical, [CH3] + O=[C]NC=CCCO; 3.856
C-N: acetyl radical, C[C]=O + [NH]C=CCCO; 3.517
C-N: CC([NH])=O + [CH]=CCCO; 4.829
C-C: [CH]=CNC(C)=O + [CH2]CO; 4.522
C-C: [CH2]C=CNC(C)=O + [CH2]O; 3.113
C-O: [CH2]CC=CNC(C)=O + hydroxyl radical, [OH]; 4.197
C-H: [CH2]C(=O)NC=CCCO + hydrogen atom, [H]; 4.241
N-H: CC(=O)[N]C=CCCO + hydrogen atom, [H]; 4.141
C-H: CC(=O)N[C]=CCCO + hydrogen atom, [H]; 4.735
C-H: CC(=O)NC=[C]CCO + hydrogen atom, [H]; 4.796
C-H: CC(=O)NC=C[CH]CO + hydrogen atom, [H]; 3.838
C-H: CC(=O)NC=CC[CH]O + hydrogen atom, [H]; 4.168
O-H: CC(=O)NC=CCC[O] + hydrogen atom, [H]; 4.569

CC(=O)NCC=CC#N

C-C: methyl radical, [CH3] + N#CC=CCN[C]=O; 3.873
C-N: acetyl radical, C[C]=O + N#CC=CC[NH]; 4.167
C-N: CC([NH])=O + [CH2]C=CC#N; 3.394
C-C: [CH2]NC(C)=O + [CH]=CC#N; 4.239
C-C: [CH]=CCNC(C)=O + [C]#N; 5.763
C-H: [CH2]C(=O)NCC=CC#N + hydrogen atom, [H]; 4.291
N-H: CC(=O)[N]CC=CC#N + hydrogen atom, [H]; 4.732
C-H: CC(=O)N[CH]C=CC#N + hydrogen atom, [H]; 3.208
C-H: CC(=O)NC[C]=CC#N + hydrogen atom, [H]; 4.766
C-H: CC(=O)NCC=[C]C#N + hydrogen atom, [H]; 4.601

CC(=O)NCC=CC=O

C-C: methyl radical, [CH3] + O=[C]NCC=CC=O; 3.864
C-N: acetyl radical, C[C]=O + [NH]CC=CC=O; 4.171
C-N: CC([NH])=O + [CH2]C=CC=O; 3.381
C-C: [CH2]NC(C)=O + [CH]=CC=O; 4.148
C-C: [CH]=CCNC(C)=O + formyl radical, [CH]=O; 4.229
C-H: [CH2]C(=O)NCC=CC=O + hydrogen atom, [H]; 4.276
N-H: CC(=O)[N]CC=CC=O + hydrogen atom, [H]; 4.662
C-H: CC(=O)N[CH]C=CC=O + hydrogen atom, [H]; 3.283
C-H: CC(=O)NC[C]=CC=O + hydrogen atom, [H]; 4.724
C-H: CC(=O)NCC=[C]C=O + hydrogen atom, [H]; 4.818
C-H: CC(=O)NCC=C[C]=O + hydrogen atom, [H]; 3.923

CC(=O)NCC=CCl

C-C: methyl radical, [CH3] + O=[C]NCC=CCl; 3.849
C-N: acetyl radical, C[C]=O + [NH]CC=CCl; 4.174
C-N: CC([NH])=O + [CH2]C=CCl; 3.436
C-C: [CH2]NC(C)=O + [CH]=CCl; 4.139
C-Cl: [CH]=CCNC(C)=O + chlorine atom, [Cl]; 4.131
C-H: [CH2]C(=O)NCC=CCl + hydrogen atom, [H]; 4.271
N-H: CC(=O)[N]CC=CCl + hydrogen atom, [H]; 4.669
C-H: CC(=O)N[CH]C=CCl + hydrogen atom, [H]; 3.468
C-H: CC(=O)NC[C]=CCl + hydrogen atom, [H]; 4.758
C-H: CC(=O)NCC=[C]Cl + hydrogen atom, [H]; 4.726

CC(=O)NCC=CO

C-C: methyl radical, [CH3] + O=[C]NCC=CO; 3.962
C-N: acetyl radical, C[C]=O + [NH]CC=CO; 4.244
C-N: CC([NH])=O + [CH2]C=CO; 3.687
C-C: [CH2]NC(C)=O + [CH]=CO; 4.389
C-O: [CH]=CCNC(C)=O + hydroxyl radical, [OH]; 4.992
C-H: [CH2]C(=O)NCC=CO + hydrogen atom, [H]; 4.277
N-H: CC(=O)[N]CC=CO + hydrogen atom, [H]; 4.689
C-H: CC(=O)N[CH]C=CO + hydrogen atom, [H]; 3.631
C-H: CC(=O)NC[C]=CO + hydrogen atom, [H]; 4.882
C-H: CC(=O)NCC=[C]O + hydrogen atom, [H]; 4.694
O-H: CC(=O)NCC=C[O] + hydrogen atom, [H]; 3.809